Bond dissociation enthalpies, computed (isolated molecules, 298.15 K, from a machine-learned potential, ±3 kJ/mol)

O=C(NC1CNCN1)c1nnsc1C(O)c1cncs1:

bond	radicals formed	bond dissociation enthalpy (kJ/mol)
N-H	O=C([N]C1CNCN1)c1nnsc1C(O)c1cncs1 + [H] (hydrogen atom)	481.2
C-H	O=C(NC1CNCN1)c1nnsc1C(O)c1[c]ncs1 + [H] (hydrogen atom)	477.8
C-C	O=[C]NC1CNCN1 + OC(c1[c]nns1)c1cncs1	468.5
C-H	O=C(NC1CNCN1)c1nnsc1C(O)c1cn[c]s1 + [H] (hydrogen atom)	465.2
O-H	[O]C(c1cncs1)c1snnc1C(=O)NC1CNCN1 + [H] (hydrogen atom)	461.3
C-N	O=[C]c1nnsc1C(O)c1cncs1 + [NH]C1CNCN1	444.8
C-N	[NH]C(=O)c1nnsc1C(O)c1cncs1 + [CH]1CNCN1	420.9
C-C	O=C(NC1CNCN1)c1[c]snn1 + O[CH]c1cncs1	411.6
N-H	O=C(NC1CNC[N]1)c1nnsc1C(O)c1cncs1 + [H] (hydrogen atom)	401.2
N-H	O=C(NC1C[N]CN1)c1nnsc1C(O)c1cncs1 + [H] (hydrogen atom)	393.4
C-H	O=C(NC1[CH]NCN1)c1nnsc1C(O)c1cncs1 + [H] (hydrogen atom)	392.6
C-H	O=C(NC1CN[CH]N1)c1nnsc1C(O)c1cncs1 + [H] (hydrogen atom)	386.3
C-H	O=C(N[C]1CNCN1)c1nnsc1C(O)c1cncs1 + [H] (hydrogen atom)	385.0
C-C	O=C(NC1CNCN1)c1nnsc1[CH]O + [c]1cncs1	348.7
C-O	O=C(NC1CNCN1)c1nnsc1[CH]c1cncs1 + [OH] (hydroxyl radical)	321.6
C-H	O=C(NC1CNCN1)c1nnsc1[C](O)c1cncs1 + [H] (hydrogen atom)	288.4

O=C(NC1CNc2ccccc21)c1ccccc1:

bond	radicals formed	bond dissociation enthalpy (kJ/mol)
C-H	O=C(NC1CNc2[c]cccc21)c1ccccc1 + [H] (hydrogen atom)	475.3
C-H	O=C(NC1CNc2cc[c]cc21)c1ccccc1 + [H] (hydrogen atom)	475.1
C-H	O=C(NC1CNc2ccc[c]c21)c1ccccc1 + [H] (hydrogen atom)	472.5
C-H	O=C(NC1CNc2ccccc21)c1cc[c]cc1 + [H] (hydrogen atom)	471.9
C-H	O=C(NC1CNc2ccccc21)c1c[c]ccc1 + [H] (hydrogen atom)	471.5
C-H	O=C(NC1CNc2c[c]ccc21)c1ccccc1 + [H] (hydrogen atom)	470.5
C-H	O=C(NC1CNc2ccccc21)c1[c]cccc1 + [H] (hydrogen atom)	464.0
N-H	O=C([N]C1CNc2ccccc21)c1ccccc1 + [H] (hydrogen atom)	446.6
C-C	O=[C]NC1CNc2ccccc21 + [c]1ccccc1 (phenyl radical)	423.8
C-N	O=[C]c1ccccc1 + [NH]C1CNc2ccccc21	407.7
C-H	O=C(NC1[CH]Nc2ccccc21)c1ccccc1 + [H] (hydrogen atom)	382.0
N-H	O=C(NC1C[N]c2ccccc21)c1ccccc1 + [H] (hydrogen atom)	359.3
C-H	O=C(N[C]1CNc2ccccc21)c1ccccc1 + [H] (hydrogen atom)	342.8
C-N	[NH]C(=O)c1ccccc1 + [CH]1CNc2ccccc21	340.6